## Geometry (calculated, gas phase, Å, at the energy minimum)

### C=C/C=C(/C(=O)O)P(C)C, C7H11O2P

21
C=C/C=C(/C(=O)O)P(C)C C7H11O2P
H 2.060 0.203 -1.286
H -2.749 -0.462 -0.564
H -1.568 -2.123 1.072
O 0.937 -1.520 -2.184
H 3.337 3.072 0.656
H 0.632 -2.265 -2.715
C -2.523 0.430 0.014
C 3.002 2.234 0.063
C 1.831 1.629 0.308
P -0.969 0.265 0.976
O -1.037 -1.994 -1.264
C 1.386 0.505 -0.493
H -0.330 -1.680 2.272
H -2.010 -1.228 2.546
H 3.646 1.900 -0.739
H -3.332 0.626 0.718
C 0.229 -0.182 -0.343
C -0.044 -1.305 -1.276
C -1.247 -1.362 1.779
H -2.444 1.290 -0.651
H 1.193 1.968 1.111

Rotational constants (GHz): 1.324, 0.896, 0.622

### C=C/C=C(\C(=O)O)P(C)C, C7H11O2P

21
C=C/C=C(\C(=O)O)P(C)C C7H11O2P
H -1.194 1.392 -1.221
O -1.056 -1.014 1.906
H -2.900 2.933 -0.553
C -1.103 0.983 -0.219
C -0.177 0.018 -0.043
C 0.073 -0.624 1.273
P 0.835 -0.463 -1.494
O 1.165 -0.833 1.742
C 2.504 0.113 -0.987
H 3.215 -0.212 -1.748
H -1.918 1.221 1.796
H 1.703 -2.662 -1.956
H 0.074 -2.762 -1.292
H -0.762 -1.431 2.727
H 1.462 -2.473 -0.211
C -1.972 1.583 0.780
C 1.037 -2.262 -1.192
H 2.795 -0.281 -0.016
C -2.827 2.563 0.461
H 2.515 1.202 -0.957
H -3.470 3.011 1.204

Rotational constants (GHz): 1.591, 0.781, 0.627

### C=C/C=C(/C(=O)O)c1cccs1, C9H8O2S

20
C=C/C=C(/C(=O)O)c1cccs1 C9H8O2S
S -0.371 -0.317 -2.608
C -0.473 -0.884 3.208
H 1.705 -0.730 1.723
O 3.290 -0.433 0.129
H 0.440 -0.957 3.784
C 2.291 -0.241 -0.759
H -2.376 0.484 -3.724
O 2.501 -0.158 -1.944
C -0.169 0.249 -0.993
H -3.027 1.890 -1.601
C -1.199 1.092 -0.645
H -1.407 -1.009 3.735
C -0.443 -0.642 1.890
C 0.945 -0.167 -0.137
C 0.804 -0.505 1.167
H -1.366 -0.567 1.332
H -1.246 1.588 0.312
C -1.838 0.535 -2.793
H 4.095 -0.485 -0.399
C -2.156 1.258 -1.677

Rotational constants (GHz): 1.017, 0.718, 0.449

### C=C/C=C(\C(=O)O)c1cccs1, C9H8O2S

20
C=C/C=C(\C(=O)O)c1cccs1 C9H8O2S
C 1.803 -0.741 1.397
H 3.156 -0.685 3.144
C -1.973 0.504 -1.751
C 1.821 0.995 2.928
C 2.372 -0.204 2.580
C -3.005 1.350 -1.885
H -1.342 1.354 0.106
C -1.099 0.564 -0.598
C 0.817 0.055 0.864
H -3.652 1.312 -2.748
H 2.063 1.623 3.768
S 0.610 1.479 1.821
O -0.568 -2.027 -1.720
H 2.114 -1.668 0.945
H -3.219 2.095 -1.131
C 0.446 -1.306 -1.197
H -0.147 -2.701 -2.271
H -1.782 -0.235 -2.513
O 1.598 -1.571 -1.424
C -0.014 -0.195 -0.313

Rotational constants (GHz): 1.273, 0.596, 0.418